**Bond strengths (computed, gas phase, 298.15 K, from a machine-learned potential, ±0.6 kcal/mol)**

CC(=O)CC=C(O)Cc1ccncc1:

bond	radicals formed	bond dissociation enthalpy (kcal/mol)
C-C	[CH3] + O=[C]CC=C(O)Cc1ccncc1	87.2
C-C	C[C]=O + [CH2]C=C(O)Cc1ccncc1	71.4
C-C	[CH2]C(C)=O + [CH]=C(O)Cc1ccncc1	100.5
C-O	CC(=O)CC=[C]Cc1ccncc1 + [OH]	113.1
C-C	CC(=O)CC=[C]O + [CH2]c1ccncc1	91.9
C-C	[CH2]C(O)=CCC(C)=O + [c]1ccncc1	92.8
C-H	[CH2]C(=O)CC=C(O)Cc1ccncc1 + [H]	96.2
C-H	CC(=O)[CH]C=C(O)Cc1ccncc1 + [H]	73.6
C-H	CC(=O)C[C]=C(O)Cc1ccncc1 + [H]	112.0
O-H	CC(=O)CC=C([O])Cc1ccncc1 + [H]	84.9
C-H	CC(=O)CC=C(O)[CH]c1ccncc1 + [H]	84.2
C-H	CC(=O)CC=C(O)Cc1[c]cncc1 + [H]	113.4
C-H	CC(=O)CC=C(O)Cc1c[c]ncc1 + [H]	107.2

COC(=O)CNC(=O)NCOC(C)=O:

bond	radicals formed	bond dissociation enthalpy (kcal/mol)
C-O	[CH3] + CC(=O)OCNC(=O)NCC([O])=O	89.4
C-O	C[O] + CC(=O)OCNC(=O)NC[C]=O	100.6
C-C	CO[C]=O + [CH2]NC(=O)NCOC(C)=O	88.0
C-N	[CH2]C(=O)OC + CC(=O)OCNC([NH])=O	88.7
C-N	COC(=O)C[NH] + CC(=O)OCN[C]=O	96.1
C-N	COC(=O)CN[C]=O + CC(=O)OC[NH]	97.8
C-N	COC(=O)CNC([NH])=O + [CH2]OC(C)=O	95.6
C-O	[CH2]NC(=O)NCC(=O)OC + CC([O])=O	87.3
C-O	COC(=O)CNC(=O)NC[O] + C[C]=O	101.1
C-C	COC(=O)CNC(=O)NCO[C]=O + [CH3]	94.7
C-H	[CH2]OC(=O)CNC(=O)NCOC(C)=O + [H]	99.9
C-H	COC(=O)[CH]NC(=O)NCOC(C)=O + [H]	83.7
N-H	COC(=O)C[N]C(=O)NCOC(C)=O + [H]	104.6
N-H	COC(=O)CNC(=O)[N]COC(C)=O + [H]	107.5
C-H	COC(=O)CNC(=O)N[CH]OC(C)=O + [H]	98.7
C-H	[CH2]C(=O)OCNC(=O)NCC(=O)OC + [H]	98.5